**Computed enthalpies of homolysis (isolated molecules, 298.15 K, machine-learned potential, ±2 kJ/mol)**

COC(CCN)=NCC=O

| bond | radicals formed | enthalpy of homolysis (kJ/mol) |
| --- | --- | --- |
| N-H | COC(CC[NH])=NCC=O + [H] | 417.0 |
| C-H | [CH2]OC(CCN)=NCC=O + [H] | 412.8 |
| C-O | C[O] + NCC[C]=NCC=O | 402.9 |
| C-C | CO[C]=NCC=O + [CH2]CN | 401.6 |
| C-H | COC([CH]CN)=NCC=O + [H] | 391.5 |
| C-H | COC(C[CH]N)=NCC=O + [H] | 385.7 |
| C-H | COC(CCN)=NC[C]=O + [H] | 370.9 |
| C-N | [CH2]CC(=NCC=O)OC + [NH2] | 363.8 |
| C-H | COC(CCN)=N[CH]C=O + [H] | 335.5 |
| C-C | [CH2]C(=NCC=O)OC + [CH2]N | 320.0 |
| C-O | [CH3] + NCCC([O])=NCC=O | 312.8 |
| C-C | [CH2]N=C(CCN)OC + [CH]=O | 304.5 |
| C-N | COC(=[N])CCN + [CH2]C=O | 303.8 |

CN(C)C1COC(Br)C1

| bond | radicals formed | enthalpy of homolysis (kJ/mol) |
| --- | --- | --- |
| C-H | CN(C)C1CO[C](Br)C1 + [H] | 405.9 |
| C-H | CN(C)C1[CH]OC(Br)C1 + [H] | 405.0 |
| C-H | CN(C)C1[CH]C(Br)OC1 + [H] | 402.8 |
| C-H | [CH2]N(C)C1COC(Br)C1 + [H] | 391.9 |
| C-H | CN(C)[C]1COC(Br)C1 + [H] | 384.3 |
| C-N | [CH3] + C[N]C1COC(Br)C1 | 328.2 |
| C-N | C[N]C + BrC1C[CH]CO1 | 326.9 |
| C-Br | CN(C)C1C[CH]OC1 + [Br] | 290.4 |

COP(C)(=O)OCC(C)C

| bond | radicals formed | enthalpy of homolysis (kJ/mol) |
| --- | --- | --- |
| O-P | CO[P](C)=O + CC(C)C[O] | 462.0 |
| O-P | C[O] + CC(C)CO[P](C)=O | 460.4 |
| C-H | [CH2]P(=O)(OC)OCC(C)C + [H] | 433.6 |
| C-H | [CH2]C(C)COP(C)(=O)OC + [H] | 427.8 |
| C-H | [CH2]OP(C)(=O)OCC(C)C + [H] | 412.9 |
| C-H | COP(C)(=O)O[CH]C(C)C + [H] | 411.0 |
| C-H | COP(C)(=O)OC[C](C)C + [H] | 406.2 |
| C-P | CO[P](=O)OCC(C)C + [CH3] | 393.3 |
| C-O | COP(C)([O])=O + [CH2]C(C)C | 389.0 |
| C-O | [CH3] + CC(C)COP(C)([O])=O | 374.8 |
| C-C | C[CH]COP(C)(=O)OC + [CH3] | 373.5 |
| C-C | [CH2]OP(C)(=O)OC + C[CH]C | 370.1 |